## Geometry and vibrations, calculated (gas phase, Å, at the energy minimum)

### NC(=O)CC(O)(O)CF, C4H8FNO3

17
NC(=O)CC(O)(O)CF
C -1.19 0.01 -1.19
H -2.91 -0.27 -0.11
H -0.24 1.66 -0.25
F 0.83 0.55 2.55
O 0.41 -1.44 0.61
O -0.61 -0.17 -2.25
C -0.48 0.63 -0.00
C 1.60 0.50 1.41
H 1.13 -0.21 -1.61
H 1.89 1.52 1.14
H 2.49 -0.10 1.61
H -2.97 -0.76 -1.76
N -2.50 -0.28 -1.02
H -1.10 0.62 0.90
C 0.81 -0.13 0.27
O 1.68 -0.12 -0.81
H 1.18 -2.00 0.52

Frequencies (harmonic, cm-1): 58, 94, 113, 180, 245, 289, 323, 330, 364, 408, 464, 508, 548, 579, 638, 703, 718, 847, 897, 936, 971, 1079, 1084, 1121, 1144, 1166, 1237, 1286, 1309, 1370, 1420, 1431, 1479, 1502, 1511, 1634, 1744, 3069, 3079, 3134, 3140, 3588, 3605, 3745, 3823
Zero-point energy: 3.652 eV
Entropy at 298.15 K (vibrations below 60 cm^-1 counted as 60): 400.1 J/(mol K)
Rotational constants (GHz): 2.774, 1.098, 0.942

### O=S(=O)(N[C@@H]1C[C@@H]1CNc1cnno1)c1ccncc1, C11H13N5O3S

33
O=S(=O)(N[C@@H]1C[C@@H]1CNc1cnno1)c1ccncc1
C 0.07 3.22 2.87
H 0.94 3.86 2.95
H 1.09 1.64 1.81
H -1.80 0.20 -2.81
C -2.14 2.91 3.37
S -0.98 -0.33 1.32
C -0.99 1.22 2.17
H 0.79 -1.35 -3.23
C 0.16 1.99 2.23
H 1.14 0.95 -2.22
H -1.08 1.87 -2.99
C -2.17 1.67 2.75
H -0.45 -1.68 -2.02
H -3.06 1.07 2.74
H -2.47 0.10 -0.24
H -3.03 3.31 3.84
N 3.01 -4.50 -2.70
H 3.08 -3.53 0.33
N 1.54 -1.59 -1.31
N -1.05 3.69 3.43
C 2.88 -3.60 -0.72
N 3.36 -4.61 -1.51
C 0.48 -1.14 -2.21
H -0.44 1.84 -0.57
C -1.06 0.91 -2.49
H 1.35 -1.41 -0.33
N -1.47 -0.01 -0.20
C -0.70 0.89 -1.03
O 2.18 -3.25 -2.78
C 0.26 0.34 -2.05
O 0.39 -0.74 1.25
O -1.99 -1.16 1.89
C 2.16 -2.77 -1.55

Frequencies (harmonic, cm-1): 13, 34, 36, 44, 54, 79, 125, 135, 151, 190, 202, 250, 285, 300, 313, 326, 364, 377, 381, 426, 450, 480, 545, 551, 582, 589, 647, 660, 671, 691, 725, 737, 741, 748, 775, 810, 833, 848, 854, 892, 926, 955, 970, 988, 1004, 1009, 1042, 1054, 1073, 1077, 1088, 1099, 1125, 1131, 1138, 1142, 1177, 1180, 1208, 1238, 1252, 1255, 1286, 1324, 1345, 1348, 1372, 1394, 1416, 1434, 1440, 1445, 1463, 1503, 1507, 1516, 1533, 1609, 1623, 1649, 3020, 3117, 3135, 3147, 3177, 3184, 3186, 3212, 3217, 3244, 3301, 3548, 3558
Zero-point energy: 6.838 eV
Entropy at 298.15 K (vibrations below 60 cm^-1 counted as 60): 571.5 J/(mol K)
Rotational constants (GHz): 0.708, 0.150, 0.142

### O=CN1C[C@@H]1C(=O)Oc1ccccc1, C10H9NO3

23
O=CN1C[C@@H]1C(=O)Oc1ccccc1
C -3.39 -0.16 -0.31
H -4.31 -0.21 0.28
H 3.82 2.95 0.90
O 0.40 -0.64 -0.76
C 0.85 1.62 -0.05
N -2.99 -1.42 -0.76
H -2.58 -2.34 1.16
H 2.90 -1.08 -0.26
H 1.46 3.58 0.54
H 4.55 0.62 0.50
H -1.23 -2.28 -1.64
C 3.52 0.90 0.35
C -0.66 -0.94 0.01
C -2.64 -2.53 0.10
C 2.60 -0.06 -0.07
H -0.19 1.87 -0.21
H -3.01 -3.49 -0.22
O -0.85 -0.55 1.13
C 1.29 0.32 -0.27
C 1.78 2.57 0.37
C -1.60 -1.84 -0.74
O -2.83 0.86 -0.60
C 3.11 2.21 0.57

Frequencies (harmonic, cm-1): 30, 37, 74, 96, 147, 173, 241, 264, 279, 336, 365, 418, 423, 506, 574, 622, 649, 696, 706, 739, 769, 830, 847, 862, 901, 940, 986, 994, 1005, 1018, 1020, 1034, 1045, 1094, 1096, 1125, 1138, 1165, 1172, 1184, 1204, 1240, 1324, 1349, 1352, 1404, 1438, 1492, 1507, 1530, 1644, 1651, 1761, 1815, 3021, 3132, 3188, 3196, 3202, 3204, 3211, 3216, 3238
Zero-point energy: 4.768 eV
Entropy at 298.15 K (vibrations below 60 cm^-1 counted as 60): 455.6 J/(mol K)
Rotational constants (GHz): 1.837, 0.400, 0.352

### C#C/C=C/C(=O)CC(C)=O, C8H8O2

18
C#C/C=C/C(=O)CC(C)=O
C -3.25 -2.89 -0.32
C -1.45 -0.98 -0.44
C 1.72 0.20 -0.20
C -2.43 -2.01 -0.36
O 1.83 -0.94 -0.59
H 2.03 1.30 1.60
O -0.57 2.14 1.02
C -1.54 0.16 0.26
C 2.62 0.79 0.85
H 1.03 2.13 -0.87
C 0.64 1.12 -0.75
H -0.59 -1.18 -1.07
H 3.23 0.01 1.30
H 3.26 1.54 0.38
H 0.31 0.73 -1.71
H -2.37 0.34 0.93
H -3.98 -3.67 -0.27
C -0.51 1.22 0.24

Frequencies (harmonic, cm-1): 37, 68, 108, 125, 141, 143, 163, 243, 368, 391, 439, 483, 506, 540, 589, 653, 654, 687, 816, 845, 890, 915, 997, 1013, 1050, 1056, 1141, 1226, 1268, 1280, 1313, 1340, 1402, 1471, 1481, 1487, 1650, 1719, 1775, 2159, 3044, 3083, 3115, 3153, 3169, 3175, 3197, 3459
Zero-point energy: 3.721 eV
Entropy at 298.15 K (vibrations below 60 cm^-1 counted as 60): 431.9 J/(mol K)
Rotational constants (GHz): 2.140, 0.784, 0.621